Bond dissociation enthalpies, calculated (gas phase, 298.15 K, ±2 kJ/mol):

C=Cc1ccncc1C=O:

| bond | radicals formed | bond dissociation enthalpy (kJ/mol) |
| --- | --- | --- |
| C-C | [CH]=C + O=Cc1[c]ccnc1 | 481 |
| C-H | C=Cc1[c]cncc1C=O + [H] | 472 |
| C-H | [CH]=Cc1ccncc1C=O + [H] | 463 |
| C-H | C=Cc1c[c]ncc1C=O + [H] | 451 |
| C-H | C=Cc1ccn[c]c1C=O + [H] | 448 |
| C-H | C=[C]c1ccncc1C=O + [H] | 427 |
| C-C | C=Cc1[c]cncc1 + [CH]=O | 404 |
| C-H | C=Cc1ccncc1[C]=O + [H] | 376 |

C=Cc1ccncc1NC(C)=O:

| bond | radicals formed | bond dissociation enthalpy (kJ/mol) |
| --- | --- | --- |
| C-C | [CH]=C + CC(=O)Nc1[c]ccnc1 | 476 |
| C-H | C=Cc1[c]cncc1NC(C)=O + [H] | 473 |
| C-H | [CH]=Cc1ccncc1NC(C)=O + [H] | 453 |
| C-H | C=Cc1c[c]ncc1NC(C)=O + [H] | 452 |
| C-N | C=Cc1[c]cncc1 + CC([NH])=O | 447 |
| C-H | C=Cc1ccn[c]c1NC(C)=O + [H] | 446 |
| C-H | C=[C]c1ccncc1NC(C)=O + [H] | 419 |
| C-H | [CH2]C(=O)Nc1cnccc1C=C + [H] | 409 |
| N-H | C=Cc1ccncc1[N]C(C)=O + [H] | 402 |
| C-C | C=Cc1ccncc1N[C]=O + [CH3] | 369 |
| C-N | C=Cc1ccncc1[NH] + C[C]=O | 333 |

C=Cc1ccncc1OC(C)=O:

| bond | radicals formed | bond dissociation enthalpy (kJ/mol) |
| --- | --- | --- |
| C-C | [CH]=C + CC(=O)Oc1[c]ccnc1 | 486 |
| C-H | C=Cc1[c]cncc1OC(C)=O + [H] | 472 |
| C-H | [CH]=Cc1ccncc1OC(C)=O + [H] | 466 |
| C-H | C=Cc1c[c]ncc1OC(C)=O + [H] | 453 |
| C-H | C=Cc1ccn[c]c1OC(C)=O + [H] | 452 |
| C-H | C=[C]c1ccncc1OC(C)=O + [H] | 430 |
| C-O | C=Cc1[c]cncc1 + CC([O])=O | 414 |
| C-H | [CH2]C(=O)Oc1cnccc1C=C + [H] | 412 |
| C-C | C=Cc1ccncc1O[C]=O + [CH3] | 395 |
| C-O | C=Cc1ccncc1[O] + C[C]=O | 310 |

C=Cc1ccncc1S(C)(=O)=O:

| bond | radicals formed | bond dissociation enthalpy (kJ/mol) |
| --- | --- | --- |
| C-C | [CH]=C + CS(=O)(=O)c1[c]ccnc1 | 486 |
| C-H | C=Cc1[c]cncc1S(C)(=O)=O + [H] | 474 |
| C-H | [CH]=Cc1ccncc1S(C)(=O)=O + [H] | 470 |
| C-H | C=Cc1ccn[c]c1S(C)(=O)=O + [H] | 456 |
| C-H | C=Cc1c[c]ncc1S(C)(=O)=O + [H] | 451 |
| C-H | [CH2]S(=O)(=O)c1cnccc1C=C + [H] | 438 |
| C-H | C=[C]c1ccncc1S(C)(=O)=O + [H] | 432 |
| C-S | C=Cc1[c]cncc1 + C[S](=O)=O | 336 |
| C-S | C=Cc1ccncc1[S](=O)=O + [CH3] | 304 |

C=Cc1ccncc1[N+](=O)[O-]:

| bond | radicals formed | bond dissociation enthalpy (kJ/mol) |
| --- | --- | --- |
| C-C | [CH]=C + O=[N+]([O-])c1[c]ccnc1 | 484 |
| C-H | C=Cc1[c]cncc1[N+](=O)[O-] + [H] | 474 |
| C-H | [CH]=Cc1ccncc1[N+](=O)[O-] + [H] | 465 |
| C-H | C=Cc1ccn[c]c1[N+](=O)[O-] + [H] | 457 |
| C-H | C=Cc1c[c]ncc1[N+](=O)[O-] + [H] | 454 |
| C-H | C=[C]c1ccncc1[N+](=O)[O-] + [H] | 429 |
| C-N | C=Cc1[c]cncc1 + O=[N+][O-] | 286 |

C=Cc1cnccc1Br:

| bond | radicals formed | bond dissociation enthalpy (kJ/mol) |
| --- | --- | --- |
| C-C | [CH]=C + Brc1[c]cncc1 | 490 |
| C-H | C=Cc1cnc[c]c1Br + [H] | 478 |
| C-H | [CH]=Cc1cnccc1Br + [H] | 465 |
| C-H | C=Cc1cn[c]cc1Br + [H] | 451 |
| C-H | C=Cc1[c]nccc1Br + [H] | 444 |
| C-H | C=[C]c1cnccc1Br + [H] | 430 |
| C-Br | C=Cc1[c]ccnc1 + [Br] | 335 |